# Bonds broken and formed (computed, gas phase, 298.15 K, bond dissociation enthalpies in kJ/mol, machine-learned potential, ±2 kJ/mol)

NCC1NC1Cc1ccccc1 + hydrogen, [H][H] → toluene, Cc1ccccc1 + NCC1CN1
Broken: C-C in NCC1NC1Cc1ccccc1 352.7, H-H in hydrogen, [H][H] 435.4
Formed: C-H in toluene, Cc1ccccc1 374.7, C-H in NCC1CN1 438.2
ΔH = 788.1 - 812.9 = -24.8 kJ/mol

CS(=O)(=O)c1cccc(C=CCO)c1 + hydrogen chloride, Cl → CS(=O)(=O)c1cccc(C=CC(O)Cl)c1 + hydrogen, [H][H]
Broken: C-H in CS(=O)(=O)c1cccc(C=CCO)c1 315.9, Cl-H in hydrogen chloride, Cl 431.1
Formed: C-Cl in CS(=O)(=O)c1cccc(C=CC(O)Cl)c1 265.9, H-H in hydrogen, [H][H] 435.4
ΔH = 747.0 - 701.3 = 45.7 kJ/mol

CC(C)(C)c1ccc2ccc(S)nc2c1 + chloromethane, CCl → methane, C + CC(C)(CCl)c1ccc2ccc(S)nc2c1
Broken: H-C in CC(C)(C)c1ccc2ccc(S)nc2c1 426.9, C-Cl in chloromethane, CCl 349.7
Formed: H-C in methane, C 438.0, C-Cl in CC(C)(CCl)c1ccc2ccc(S)nc2c1 355.9
ΔH = 776.6 - 793.9 = -17.3 kJ/mol

OC(C=CCCl)C1CCC1 + water, O → OCCl + C=CC(O)C1CCC1
Broken: C-C in OC(C=CCCl)C1CCC1 418.2, O-H in water, O 496.4
Formed: C-O in OCCl 395.7, C-H in C=CC(O)C1CCC1 466.7
ΔH = 914.6 - 862.4 = 52.2 kJ/mol

COC(=O)C1CCN(C#N)CC1 + chloromethane, CCl → methane, C + N#CN1CCC(C(=O)OCCl)CC1
Broken: H-C in COC(=O)C1CCN(C#N)CC1 416.8, C-Cl in chloromethane, CCl 349.7
Formed: H-C in methane, C 438.0, C-Cl in N#CN1CCC(C(=O)OCCl)CC1 346.1
ΔH = 766.5 - 784.1 = -17.6 kJ/mol